Geometry (calculated, isolated molecules, Å, at the energy minimum)

32
C13H14F3NO
C 0.070 0.442 2.396
H -0.519 0.173 -3.454
H -0.224 1.597 4.182
H 1.121 -1.478 -4.327
C -0.006 -0.090 -0.901
H 4.814 0.348 -4.319
C 1.419 -0.434 -4.217
F -3.483 1.779 4.654
H 0.800 1.252 -3.001
H 1.039 0.875 2.186
C -0.450 -0.527 1.538
C -2.669 0.762 4.974
C 3.774 0.309 -4.609
C -1.700 -1.075 1.822
C -0.637 0.853 3.518
F -3.442 -0.207 5.476
H -1.253 1.068 -0.110
N -0.803 0.891 -1.002
C -2.416 -0.671 2.941
O 0.714 -0.522 -1.951
H 3.189 -0.851 -2.971
H 3.492 0.822 -5.519
C 0.307 -0.939 0.310
C 0.532 0.210 -3.171
H 1.233 0.064 -5.171
H 0.091 -1.976 0.051
F -1.878 1.195 5.961
C 2.875 -0.349 -3.878
H -3.380 -1.107 3.159
H -2.114 -1.827 1.164
H 1.382 -0.878 0.483
C -1.880 0.292 3.788

Structure: C=CCCOC(=N)Cc1ccc(C(F)(F)F)cc1

27
C12H12O3
H -2.491 -1.869 -0.454
H 1.206 3.748 -1.349
H -1.219 3.487 -0.758
O 2.761 -1.122 2.508
H 2.769 -2.846 3.969
H -0.359 1.829 -3.206
C -0.635 -0.928 0.019
C 0.219 1.188 -1.196
C -0.145 2.220 -2.222
H 1.161 0.692 -1.453
C -0.336 -2.929 1.946
C 0.498 -0.957 0.825
C -0.841 0.118 -1.034
C -0.946 3.414 -1.801
H 0.755 4.062 -3.083
C 1.882 -1.940 2.608
H 1.284 -0.223 0.729
O -1.827 0.089 -1.740
H 0.388 1.664 -0.226
H -1.681 3.799 -2.490
C -1.471 -2.899 1.142
H -0.209 -3.698 2.692
C 0.648 -1.956 1.785
H -2.236 -3.652 1.263
O 1.933 -2.951 3.499
C 0.510 3.569 -2.155
C -1.619 -1.907 0.184

Structure: O=C(O)c1cccc(C(=O)CC2CC2)c1

23
C10H10BrNO
C -0.839 3.602 -0.923
H 2.129 -1.484 0.687
H -1.273 3.659 1.173
H -0.160 -3.227 -0.216
C -1.016 3.028 0.334
C -0.095 -2.794 0.784
H -0.121 0.781 -2.669
C -0.358 -0.621 -0.423
C 1.249 -3.224 1.363
C -0.307 -1.315 0.721
H -0.249 -1.164 -1.357
C -0.519 2.773 -1.987
H -0.397 -0.800 1.671
C -0.540 0.830 -0.557
H -1.028 1.240 1.501
H 3.185 -2.608 1.489
N 2.274 -2.362 1.149
H -0.951 4.665 -1.072
Br -0.278 3.518 -3.706
H -0.851 -3.278 1.398
O 1.387 -4.283 1.943
C -0.871 1.661 0.518
C -0.371 1.403 -1.820

Structure: NC(=O)C/C=C/c1cccc(Br)c1